# Reaction enthalpies from bond strengths, calculated (gas phase, 298.15 K, bond dissociation enthalpies in kJ/mol, ±2 kJ/mol)

C#CCCC(=O)OC(C)CCC#N + hydrogen fluoride, F → N#CCCF + C#CCCC(=O)OCC: ΔH 68.7 kJ/mol
  broken: C-C in C#CCCC(=O)OC(C)CCC#N 378.4, F-H in hydrogen fluoride, F 570.3
  formed: C-F in N#CCCF 470.3, C-H in C#CCCC(=O)OCC 409.7

COc1ccc(C(C)C(=O)O)cc1 + hydrogen chloride, Cl → COc1ccc(C(CCl)C(=O)O)cc1 + hydrogen, [H][H]: ΔH 66.9 kJ/mol
  broken: C-H in COc1ccc(C(C)C(=O)O)cc1 428.4, Cl-H in hydrogen chloride, Cl 431.1
  formed: C-Cl in COc1ccc(C(CCl)C(=O)O)cc1 357.2, H-H in hydrogen, [H][H] 435.4